# Calculated proton affinities (isolated molecules, 298.15 K, ±0.02 eV)

## Cc1cnc(C)nc1

| ion formed | atom | proton affinity (eV) |
| --- | --- | --- |
| Cc1cnc(C)[nH+]c1 | N | 9.586 |

## C=CNC(=S)NP(C)C

| ion formed | atom | proton affinity (eV) |
| --- | --- | --- |
| C=CNC(=S)N[PH+](C)C | P | 9.740 |
| C=CNC(=[SH+])NP(C)C | S | 9.587 |

## O=C1NC(=O)C(Oc2ccccc2)C1CCO

| ion formed | atom | proton affinity (eV) |
| --- | --- | --- |
| O=C1NC(=[OH+])C(CCO)C1Oc1ccccc1 | O | 9.209 |
| O=C1NC(=[OH+])C(Oc2ccccc2)C1CCO | O | 8.848 |
| O=C1NC(=O)C([OH+]c2ccccc2)C1CCO | O | 8.779 |

## CSCC=CCC#N

| ion formed | atom | proton affinity (eV) |
| --- | --- | --- |
| C[SH+]CC=CCC#N | S | 8.593 |
| CSCC=CCC#[NH+] | N | 8.232 |

## CS(=O)(=O)C(=O)C=CC(O)c1cccs1

| ion formed | atom | proton affinity (eV) |
| --- | --- | --- |
| CS(=O)(=O)C(=O)C=CC([OH2+])c1cccs1 | O | 8.794 |
| CS(=O)(=O)C(=[OH+])C=CC(O)c1cccs1 | O | 8.649 |
| CS(=O)(=[OH+])C(=O)C=CC(O)c1cccs1 | O | 8.501 |

## CN(C)CC(C)(CO)c1cc(OC(=O)Oc2ncsn2)ncn1

| ion formed | atom | proton affinity (eV) |
| --- | --- | --- |
| C[NH+](C)CC(C)(CO)c1cc(OC(=O)Oc2ncsn2)ncn1 | N | 10.412 |
| CN(C)CC(C)(CO)c1cc(OC(=O)Oc2ncsn2)nc[nH+]1 | N | 10.133 |
| CN(C)CC(C)(CO)c1cc(OC(=O)Oc2ncsn2)[nH+]cn1 | N | 9.596 |
| CN(C)CC(C)(CO)c1cc(OC(=O)Oc2nsc[nH+]2)ncn1 | N | 9.100 |
| CN(C)CC(C)(CO)c1cc(OC(=O)Oc2ncs[nH+]2)ncn1 | N | 9.009 |

## N#CC(N)(Cc1ccncc1)C1CO1

| ion formed | atom | proton affinity (eV) |
| --- | --- | --- |
| N#CC(N)(Cc1cc[nH+]cc1)C1CO1 | N | 9.823 |
| N#CC([NH3+])(Cc1ccncc1)C1CO1 | N | 8.960 |
| [NH+]#CC(N)(Cc1ccncc1)C1CO1 | N | 8.292 |

## O=C(Oc1cncc(B(O)O)c1)N1CCC2CCC2C1

| ion formed | atom | proton affinity (eV) |
| --- | --- | --- |
| O=C(Oc1c[nH+]cc(B(O)O)c1)N1CCC2CCC2C1 | N | 10.070 |
| OB(O)c1cncc(OC(=[OH+])N2CCC3CCC3C2)c1 | O | 9.393 |
| O=C(Oc1cncc(B(O)[OH2+])c1)N1CCC2CCC2C1 | O | 7.718 |

## N=C=NC[N+](=O)[O-]

| ion formed | atom | proton affinity (eV) |
| --- | --- | --- |
| [NH2+]=C=NC[N+](=O)[O-] | N | 8.450 |
| N=C=[NH+]C[N+](=O)[O-] | N | 8.239 |

## O=C(O)CC#CCF

| ion formed | atom | proton affinity (eV) |
| --- | --- | --- |
| OC(=[OH+])CC#CCF | O | 8.341 |
| O=C([OH2+])CC#CCF | O | 7.483 |

## O=NC(CCCO)C(F)(F)F

| ion formed | atom | proton affinity (eV) |
| --- | --- | --- |
| O=NC(CCC[OH2+])C(F)(F)F | O | 8.234 |